Calculated conformers of CC(=O)OCC(=O)Nc1cccc(S)c1 (gas phase, atoms numbered as in the SMILES, hydrogens last, machine-learned potential, ±0.4 kJ/mol):

conformer	shape	relative energy (kJ/mol)
1	C1-C2-O4-C5 174°; C2-O4-C5-C6 89°; O4-C5-C6-O7 113°; C5-C6-N8-C9 177°; C6-N8-C9-C10 -178°; hydrogen bond N8-H···O3 1.99 Å	0.0
2	C1-C2-O4-C5 175°; C2-O4-C5-C6 89°; O4-C5-C6-O7 109°; C5-C6-N8-C9 177°; C6-N8-C9-C10 -178°; hydrogen bond N8-H···O3 1.99 Å	0.1
3	C1-C2-O4-C5 180°; C2-O4-C5-C6 180°; O4-C5-C6-O7 180°; C5-C6-N8-C9 -180°; C6-N8-C9-C10 -180°	0.9
4	C1-C2-O4-C5 174°; C2-O4-C5-C6 89°; O4-C5-C6-O7 113°; C5-C6-N8-C9 177°; C6-N8-C9-C10 2°; hydrogen bond N8-H···O3 1.98 Å	1.9
5	C1-C2-O4-C5 180°; C2-O4-C5-C6 -180°; O4-C5-C6-O7 179°; C5-C6-N8-C9 180°; C6-N8-C9-C10 0°	2.7